## Electron affinities of radicals, calculated (isolated molecules, 298.15 K, machine-learned potential, ±0.5 kcal/mol)

radical: anion | electron affinity (kcal/mol)
O=S(=O)([CH]Br)NCO: O=S(=O)([CH-]Br)NCO | 61.3
O=S(=O)(CBr)[N]CO: O=S(=O)(CBr)[N-]CO | 84.8
[O]CNS(=O)(=O)CBr: O=S(=O)(CBr)NC[O-] | 73.8